Calculated reaction energies (gas phase, 298.15 K, ±0.7 kcal/mol):

reaction: type, heat of reaction (kcal/mol), ΔG (kcal/mol)
Fc1cc2ccc(Cl)cc2o1 + O[N+](=O)[O-] (nitric acid) -> O=[N+]([O-])c1c(Cl)ccc2cc(F)oc12 + O (water): nitration of the aromatic ring with nitric acid, -18.8, -17.8
Fc1cc2ccc(Cl)cc2o1 + ClCl (chlorine) -> Fc1cc2ccc(Cl)c(Cl)c2o1 + Cl (hydrogen chloride): chlorination of the aromatic ring, -25.4, -24.8
Fc1cc2ccc(Cl)cc2o1 + O[N+](=O)[O-] (nitric acid) -> O=[N+]([O-])c1cc2cc(F)oc2cc1Cl + O (water): nitration of the aromatic ring with nitric acid, -22.7, -21.4
Fc1cc2ccc(Cl)cc2o1 + ClCl (chlorine) -> Fc1oc2cc(Cl)ccc2c1Cl + Cl (hydrogen chloride): chlorination of the aromatic ring, -24.2, -23.9
ClCC1CCCCC1 (chloromethylcyclohexane) + ClCl (chlorine) -> ClCC1(Cl)CCCCC1 + Cl (hydrogen chloride): chlorination of a saturated carbon, -32.8, -31.7
ClCC1CCCCC1 (chloromethylcyclohexane) -> C=C1CCCCC1 + Cl (hydrogen chloride): loss of hydrogen chloride, 13.6, 3.0
ClCC1CCCCC1 (chloromethylcyclohexane) + ClCl (chlorine) -> ClCC1CCCCC1Cl + Cl (hydrogen chloride): chlorination of a saturated carbon, -32.1, -31.4
ClCC1CCCCC1 (chloromethylcyclohexane) + O (water) -> OCC1CCCCC1 (hydroxymethylcyclohexane) + Cl (hydrogen chloride): exchange of chlorine for hydroxyl, 6.9, 7.3